# Calculated reaction energies (isolated molecules, 298.15 K, from a machine-learned potential, ±3 kJ/mol)

reaction: type; heat of reaction (kJ/mol)
COC(=O)CCCSC + methane (C) -> CCCC(=O)OC + dimethyl sulfide (CSC): exchange of groups with methane; 18
COC(=O)CCCSC + methane (C) -> CCCCSC + methyl formate (COC=O): exchange of groups with methane; 46
COC(=O)CCC[N+](=O)[O-] + chlorine (ClCl) -> COC(=O)CC(Cl)C[N+](=O)[O-] + hydrogen chloride (Cl): chlorination of a saturated carbon; -113
COC(=O)CCC[N+](=O)[O-] + 3 hydrogen ([H][H]) -> COC(=O)CCCN + 2 water (O): reduction of the nitro group with hydrogen; -428
COCCCCC(F)(F)F + chlorine (ClCl) -> COCCCC(Cl)C(F)(F)F + hydrogen chloride (Cl): chlorination of a saturated carbon; -108
COCCCCC(F)(F)F + chlorine (ClCl) -> COCCC(Cl)CC(F)(F)F + hydrogen chloride (Cl): chlorination of a saturated carbon; -121